**Electron affinities of radicals (calculated, gas phase, 298.15 K, from a machine-learned potential, ±0.02 eV)**

radical                     anion                        electron affinity (eV)
Cc1cc(C[NH])n[nH]1          Cc1cc(C[NH-])n[nH]1          0.766
CC(=O)[CH]CCCN              CC(=O)[CH-]CCCN              1.790
CC#CC1C[C]1C(C)=O           CC#CC1C[C-]1C(C)=O           1.881
[CH2]C(=O)C1CC1C#CC         [CH2-]C(=O)C1CC1C#CC         2.005
[CH2]C(=O)CCCCN             [CH2-]C(=O)CCCCN             2.016
CS(=O)(=O)[C]1CN=NN1        CS(=O)(=O)[C-]1CN=NN1        2.103
CS[CH]C(=O)Cl               CS[CH-]C(=O)Cl               2.469
CC(C)([CH]C=O)[N+](=O)[O-]  CC(C)([CH-]C=O)[N+](=O)[O-]  2.492
[CH2]S(=O)(=O)C1CN=NN1      [CH2-]S(=O)(=O)C1CN=NN1      2.768
CC1=CC(CN)=N[N]1            Cc1cc(CN)n[n-]1              2.788
CS(=O)(=O)C1CN=N[N]1        CS(=O)(=O)C1CN=N[N-]1        2.992
[NH]C(=O)C=[O+][O-]         [NH-]C(=O)C=[O+][O-]         3.858
[O]C(=O)C=[O+][O-]          O=C([O-])C=[O+][O-]          4.206